Conformers of FC(F)(F)Oc1nnccc1Cc1cccc2ccsc12, calculated (gas phase, atoms numbered as in the SMILES, hydrogens last, machine-learned potential, ±0.1 kcal/mol):

| conformer | shape | energy above the lowest (kcal/mol) |
| --- | --- | --- |
| 1 | F1-C2-O5-C6 -64°; C2-O5-C6-N7 4°; C10-C11-C12-C13 4°; C11-C12-C13-C14 -102° | 0.00 |
| 2 | F1-C2-O5-C6 62°; C2-O5-C6-N7 0°; C10-C11-C12-C13 9°; C11-C12-C13-C14 -103° | 0.00 |
| 3 | F1-C2-O5-C6 -180°; C2-O5-C6-N7 0°; C10-C11-C12-C13 102°; C11-C12-C13-C14 99° | 0.48 |
| 4 | F1-C2-O5-C6 70°; C2-O5-C6-N7 -15°; C10-C11-C12-C13 108°; C11-C12-C13-C14 105° | 0.48 |